# Acidities of OCc1cc(CO)[nH]n1 (computed, isolated molecules, 298.15 K, ±0.5 kcal/mol)

ion formed,atom,deprotonation enthalpy (kcal/mol)
OCc1cc(CO)[n-]n1,N,339.7
[O-]Cc1cc(CO)n[nH]1,O,355.7
[O-]Cc1cc(CO)[nH]n1,O,372.7